# Conformers, computed (gas phase, atoms numbered as in the SMILES, hydrogens last, ±0.4 kJ/mol)

## NC/C(=N\[C@H]1CC[C@H]1Cl)c1ncncc1NO

| conformer | shape | ΔE (kJ/mol) |
| --- | --- | --- |
| 1 | H18-N1-C2-C3 68°; N1-C2-C3-N4 95°; C3-N4-C5-C6 92°; C2-C3-C10-N11 4°; C14-C15-N16-O17 26°; hydrogen bond N16-H···N4 1.97 Å | 0.0 |
| 2 | H18-N1-C2-C3 174°; N1-C2-C3-N4 -98°; C3-N4-C5-C6 171°; C2-C3-C10-N11 -7°; C14-C15-N16-O17 33°; hydrogen bond N16-H···N4 1.96 Å | 1.2 |
| 3 | H18-N1-C2-C3 -173°; N1-C2-C3-N4 106°; C3-N4-C5-C6 79°; C2-C3-C10-N11 1°; C14-C15-N16-O17 -28°; hydrogen bond N16-H···N4 1.96 Å | 1.7 |
| 4 | H18-N1-C2-C3 176°; N1-C2-C3-N4 -89°; C3-N4-C5-C6 178°; C2-C3-C10-N11 -15°; C14-C15-N16-O17 -25°; hydrogen bond N16-H···N4 1.99 Å | 5.4 |
| 5 | H18-N1-C2-C3 179°; N1-C2-C3-N4 73°; C3-N4-C5-C6 161°; C2-C3-C10-N11 11°; C14-C15-N16-O17 24°; hydrogen bond N16-H···N4 1.96 Å | 7.3 |

## NC/C(=N\[C@H]1CC[C@@H]1Cl)c1ncncc1NO

| conformer | shape | ΔE (kJ/mol) |
| --- | --- | --- |
| 1 | H18-N1-C2-C3 -60°; N1-C2-C3-N4 98°; C3-N4-C5-C6 155°; C2-C3-C10-N11 10°; C14-C15-N16-O17 27°; hydrogen bond N16-H···N4 1.97 Å | 0.0 |
| 2 | H18-N1-C2-C3 -71°; N1-C2-C3-N4 -91°; C3-N4-C5-C6 157°; C2-C3-C10-N11 -12°; C14-C15-N16-O17 -27°; hydrogen bond N16-H···N4 1.97 Å | 1.3 |
| 3 | H18-N1-C2-C3 170°; N1-C2-C3-N4 84°; C3-N4-C5-C6 137°; C2-C3-C10-N11 -20°; C14-C15-N16-O17 -25°; hydrogen bond N16-H···N4 1.99 Å | 7.9 |
| 4 | H18-N1-C2-C3 -62°; N1-C2-C3-N4 -95°; C3-N4-C5-C6 106°; C2-C3-C10-N11 -10°; C14-C15-N16-O17 -27°; hydrogen bond N16-H···N4 1.98 Å | 15.1 |

## N#Cc1ccc(CSSCC(=O)O)cc1

| conformer | shape | ΔE (kJ/mol) |
| --- | --- | --- |
| 1 | C5-C6-C7-S8 -76°; C6-C7-S8-S9 -59°; C7-S8-S9-C10 -94°; S8-S9-C10-C11 78°; S9-C10-C11-O12 -4° | 0.0 |
| 2 | C5-C6-C7-S8 -70°; C6-C7-S8-S9 -56°; C7-S8-S9-C10 87°; S8-S9-C10-C11 48°; S9-C10-C11-O12 -113° | 0.7 |
| 3 | C5-C6-C7-S8 -110°; C6-C7-S8-S9 52°; C7-S8-S9-C10 86°; S8-S9-C10-C11 -90°; S9-C10-C11-O12 81° | 1.1 |
| 4 | C5-C6-C7-S8 -92°; C6-C7-S8-S9 -164°; C7-S8-S9-C10 91°; S8-S9-C10-C11 -76°; S9-C10-C11-O12 90° | 3.8 |
| 5 | C5-C6-C7-S8 -97°; C6-C7-S8-S9 57°; C7-S8-S9-C10 -92°; S8-S9-C10-C11 173°; S9-C10-C11-O12 -6° | 4.7 |

## O=C[C@H](/C=C/F)CC(=O)O

| conformer | shape | ΔE (kJ/mol) |
| --- | --- | --- |
| 1 | O1-C2-C3-C4 112°; C2-C3-C4-C5 112°; C2-C3-C7-C8 -66°; C3-C7-C8-O9 -15°; C7-C8-O10-H17 179° | 0.0 |
| 2 | O1-C2-C3-C4 149°; C2-C3-C4-C5 114°; C2-C3-C7-C8 63°; C3-C7-C8-O9 3°; C7-C8-O10-H17 180° | 2.5 |
| 3 | O1-C2-C3-C4 122°; C2-C3-C4-C5 -116°; C2-C3-C7-C8 -66°; C3-C7-C8-O9 -20°; C7-C8-O10-H17 179° | 5.2 |
| 4 | O1-C2-C3-C4 161°; C2-C3-C4-C5 -36°; C2-C3-C7-C8 62°; C3-C7-C8-O9 -10°; C7-C8-O10-H17 178° | 8.3 |